## Reaction enthalpies from bond strengths (calculated, gas phase, 298.15 K, bond dissociation enthalpies in kJ/mol, ±3 kJ/mol)

CC(=O)Nc1cnc(C(C)C)nc1 + O -> CO + CCc1ncc(NC(C)=O)cn1
Broken: C-C in CC(=O)Nc1cnc(C(C)C)nc1 323, O-H in O 496
Formed: C-O in CO 384, C-H in CCc1ncc(NC(C)=O)cn1 367
ΔH = 819 - 751 = 68 kJ/mol

CC(=O)Nc1cnc(C(F)(F)F)nc1 + ClCl -> Cl + O=C(CCl)Nc1cnc(C(F)(F)F)nc1
Broken: H-C in CC(=O)Nc1cnc(C(F)(F)F)nc1 411, Cl-Cl in ClCl 242
Formed: H-Cl in Cl 431, C-Cl in O=C(CCl)Nc1cnc(C(F)(F)F)nc1 331
ΔH = 653 - 762 = -109 kJ/mol